# Computed conformers (isolated molecules, atoms numbered as in the SMILES, hydrogens last, machine-learned potential, ±0.4 kJ/mol)

## COC/C=C\[C@@H]1C[C@@H]1[S@@](C)=O

conformer,shape,ΔE (kJ/mol)
1,C1-O2-C3-C4 -69°; O2-C3-C4-C5 124°; C4-C5-C6-C7 -153°; C7-C8-S9-C10 -140°,0.00
2,C1-O2-C3-C4 -164°; O2-C3-C4-C5 25°; C4-C5-C6-C7 148°; C7-C8-S9-C10 93°,2.48
3,C1-O2-C3-C4 71°; O2-C3-C4-C5 -146°; C4-C5-C6-C7 170°; C7-C8-S9-C10 92°,2.54
4,C1-O2-C3-C4 175°; O2-C3-C4-C5 133°; C4-C5-C6-C7 153°; C7-C8-S9-C10 95°,2.66
5,C1-O2-C3-C4 -178°; O2-C3-C4-C5 -16°; C4-C5-C6-C7 -154°; C7-C8-S9-C10 -140°,2.74

## COC/C=C/[C@@H]1C[C@H]1c1ccc(C#N)cc1

conformer,shape,ΔE (kJ/mol)
1,C1-O2-C3-C4 -70°; O2-C3-C4-C5 120°; C4-C5-C6-C7 -146°; C7-C8-C9-C10 -40°,0.00
2,C1-O2-C3-C4 180°; O2-C3-C4-C5 -1°; C4-C5-C6-C7 95°; C7-C8-C9-C10 35°,0.93
3,C1-O2-C3-C4 -71°; O2-C3-C4-C5 121°; C4-C5-C6-C7 92°; C7-C8-C9-C10 129°,4.97
4,C1-O2-C3-C4 70°; O2-C3-C4-C5 -119°; C4-C5-C6-C7 25°; C7-C8-C9-C10 132°,6.73
5,C1-O2-C3-C4 -81°; O2-C3-C4-C5 -11°; C4-C5-C6-C7 -19°; C7-C8-C9-C10 142°,8.02

## COC/C=C\[C@@H]1C[C@@H]1c1ccc(C#N)cc1

conformer,shape,ΔE (kJ/mol)
1,C1-O2-C3-C4 -71°; O2-C3-C4-C5 119°; C4-C5-C6-C7 -151°; C7-C8-C9-C10 36°,0.00
2,C1-O2-C3-C4 -67°; O2-C3-C4-C5 -60°; C4-C5-C6-C7 -156°; C7-C8-C9-C10 31°,0.46
3,C1-O2-C3-C4 178°; O2-C3-C4-C5 136°; C4-C5-C6-C7 -153°; C7-C8-C9-C10 32°,1.56
4,C1-O2-C3-C4 177°; O2-C3-C4-C5 136°; C4-C5-C6-C7 135°; C7-C8-C9-C10 -23°,2.44

## COC/C=C\[C@@H]1C[C@H]1c1ccc(C#N)cc1

conformer,shape,ΔE (kJ/mol)
1,C1-O2-C3-C4 -66°; O2-C3-C4-C5 -40°; C4-C5-C6-C7 -163°; C7-C8-C9-C10 83°,0.00
2,C1-O2-C3-C4 -180°; O2-C3-C4-C5 -15°; C4-C5-C6-C7 -160°; C7-C8-C9-C10 111°,2.95
3,C1-O2-C3-C4 69°; O2-C3-C4-C5 25°; C4-C5-C6-C7 -143°; C7-C8-C9-C10 129°,4.57
4,C1-O2-C3-C4 65°; O2-C3-C4-C5 44°; C4-C5-C6-C7 -146°; C7-C8-C9-C10 -43°,4.84
5,C1-O2-C3-C4 73°; O2-C3-C4-C5 -118°; C4-C5-C6-C7 -57°; C7-C8-C9-C10 -147°,6.01

## COC/C=C\[C@@H]1C[C@H]1c1ccc(F)cc1

conformer,shape,ΔE (kJ/mol)
1,C1-O2-C3-C4 -180°; O2-C3-C4-C5 -89°; C4-C5-C6-C7 -153°; C7-C8-C9-C10 -38°,0.00
2,C1-O2-C3-C4 178°; O2-C3-C4-C5 139°; C4-C5-C6-C7 -150°; C7-C8-C9-C10 129°,0.49
3,C1-O2-C3-C4 -179°; O2-C3-C4-C5 -13°; C4-C5-C6-C7 -159°; C7-C8-C9-C10 110°,1.83
4,C1-O2-C3-C4 -71°; O2-C3-C4-C5 134°; C4-C5-C6-C7 -66°; C7-C8-C9-C10 33°,4.03
5,C1-O2-C3-C4 177°; O2-C3-C4-C5 132°; C4-C5-C6-C7 -60°; C7-C8-C9-C10 122°,6.93

## COc1ccc([C@@H]2C[C@@H]2/C=C/C(F)(F)F)cc1

conformer,shape,ΔE (kJ/mol)
1,C1-O2-C3-C4 180°; C5-C6-C7-C8 142°; C8-C9-C10-C11 146°; C10-C11-C12-F13 121°,0.00
2,C1-O2-C3-C4 179°; C5-C6-C7-C8 -44°; C8-C9-C10-C11 147°; C10-C11-C12-F13 121°,0.09
3,C1-O2-C3-C4 -2°; C5-C6-C7-C8 146°; C8-C9-C10-C11 145°; C10-C11-C12-F13 0°,0.16
4,C1-O2-C3-C4 -179°; C5-C6-C7-C8 157°; C8-C9-C10-C11 1°; C10-C11-C12-F13 119°,6.24
5,C1-O2-C3-C4 -179°; C5-C6-C7-C8 145°; C8-C9-C10-C11 -15°; C10-C11-C12-F13 -123°,6.34